Electron affinities of radicals, calculated (isolated molecules, 298.15 K, ±0.5 kcal/mol):

radical: anion, electron affinity (kcal/mol)
C1=C[N]C(C2CO2)=C1: c1c[n-]c(C2CO2)c1, 53.6
[CH2]C(=O)CC(CO)CO: [CH2-]C(=O)CC(CO)CO, 53.7
CC(=O)[CH]C(CO)CO: CC(=O)[CH-]C(CO)CO, 56.8
CC(=O)CC(C[O])CO: CC(=O)CC(C[O-])CO, 66.6